Conformers, calculated (gas phase, atoms numbered as in the SMILES, hydrogens last, from a machine-learned potential, ±0.4 kJ/mol)

O=C(O)[C@H]1CCN(Br)C(=O)C1

conformer: shape, energy above the lowest (kJ/mol)
1: O1-C2-O3-H12 -1°; O1-C2-C4-C5 -9°, 0.00
2: O1-C2-O3-H12 -1°; O1-C2-C4-C5 9°, 1.74
3: O1-C2-O3-H12 0°; O1-C2-C4-C5 116°, 3.48

O=C(O)[C@H]1CCN(C(F)(F)F)C(=O)C1

1: O1-C2-O3-H15 0°; O1-C2-C4-C5 -104°; C6-N7-C8-F9 -90°, 0.00
2: O1-C2-O3-H15 0°; O1-C2-C4-C5 -8°; C6-N7-C8-F9 144°, 0.29
3: O1-C2-O3-H15 0°; O1-C2-C4-C5 9°; C6-N7-C8-F9 -145°, 2.15
4: O1-C2-O3-H15 0°; O1-C2-C4-C5 77°; C6-N7-C8-F9 -26°, 3.41
5: O1-C2-O3-H15 0°; O1-C2-C4-C5 121°; C6-N7-C8-F9 -94°, 3.81